Computed enthalpies of isomers of C4H8S2 (isolated molecules, 298.15 K, ±0.3 kcal/mol)

{"isomer": "C[C@@H]1CSCS1", "relative_enthalpy_kcal_per_mol": 0.0}
{"isomer": "C=CCSSC", "relative_enthalpy_kcal_per_mol": 12.1}
{"isomer": "SC/C=C/CS", "relative_enthalpy_kcal_per_mol": 14.7}
{"isomer": "CS/C=C\\CS", "relative_enthalpy_kcal_per_mol": 16.2}
{"isomer": "C=CCSCS", "relative_enthalpy_kcal_per_mol": 17.0}
{"isomer": "CS[C@@H]1C[C@H]1S", "relative_enthalpy_kcal_per_mol": 23.0}